Proton affinities, computed (isolated molecules, 298.15 K, machine-learned potential, ±0.6 kcal/mol):

**COC(=O)c1cccc2ccc(OC)cc12**

{"ion_formed": "COC(=[OH+])c1cccc2ccc(OC)cc12", "atom": "O", "proton_affinity_kcal_per_mol": 203.6}
{"ion_formed": "COC(=O)c1cccc2ccc([OH+]C)cc12", "atom": "O", "proton_affinity_kcal_per_mol": 191.3}

**C#Cc1ccc2ccc(C=O)cc2n1**

{"ion_formed": "C#Cc1ccc2ccc(C=O)cc2[nH+]1", "atom": "N", "proton_affinity_kcal_per_mol": 222.6}
{"ion_formed": "C#Cc1ccc2ccc(C=[OH+])cc2n1", "atom": "O", "proton_affinity_kcal_per_mol": 201.4}